## Vibrations, computed (isolated molecules, harmonic)

### COC[C@@H](C)CC1CC1, C8H16O

Harmonic vibrations (cm^-1): 56, 76, 103, 147, 171, 192, 228, 238, 301, 338, 371, 412, 472, 591, 783, 808, 840, 850, 882, 937, 954, 974, 986, 1007, 1046, 1073, 1076, 1126, 1138, 1159, 1168, 1191, 1205, 1214, 1226, 1236, 1270, 1290, 1312, 1380, 1385, 1408, 1424, 1432, 1473, 1480, 1488, 1499, 1500, 1512, 1512, 1518, 1528, 2974, 2990, 3013, 3022, 3024, 3036, 3044, 3070, 3108, 3121, 3136, 3138, 3142, 3147, 3225, 3239
Zero-point energy: 143.5 kcal/mol
Entropy at 298.15 K (vibrations below 60 cm^-1 counted as 60): 422.7 J/(mol K)
Rotational constants (GHz): 1.992, 1.183, 0.831

### CO[C@@]1(C(C)(C)C)Cc2cc(C(C)(C)C)cc(N(C)C)c2CN1, C20H34N2O

Harmonic vibrations (cm^-1): 35, 40, 44, 77, 83, 104, 120, 130, 137, 171, 187, 201, 209, 223, 225, 230, 238, 256, 259, 271, 280, 283, 300, 312, 328, 334, 335, 339, 346, 350, 369, 380, 385, 402, 403, 423, 444, 476, 493, 510, 526, 547, 554, 576, 602, 646, 654, 677, 735, 756, 819, 823, 855, 884, 887, 897, 916, 945, 950, 951, 952, 960, 961, 963, 995, 1004, 1030, 1039, 1050, 1054, 1062, 1076, 1086, 1110, 1122, 1131, 1145, 1178, 1180, 1194, 1221, 1223, 1225, 1240, 1245, 1246, 1256, 1259, 1269, 1274, 1286, 1295, 1307, 1326, 1336, 1372, 1390, 1398, 1398, 1399, 1402, 1428, 1428, 1444, 1454, 1462, 1470, 1475, 1482, 1486, 1489, 1490, 1491, 1494, 1496, 1499, 1503, 1505, 1505, 1508, 1512, 1512, 1517, 1518, 1519, 1525, 1528, 1530, 1538, 1631, 1653, 2929, 2957, 2964, 3016, 3026, 3027, 3030, 3032, 3032, 3036, 3047, 3079, 3080, 3089, 3091, 3092, 3100, 3101, 3102, 3105, 3106, 3107, 3108, 3112, 3114, 3117, 3130, 3130, 3132, 3146, 3146, 3165, 3230, 3579
Zero-point energy: 321.6 kcal/mol
Entropy at 298.15 K (vibrations below 60 cm^-1 counted as 60): 681.3 J/(mol K)
Rotational constants (GHz): 0.386, 0.170, 0.136

### C=CCCC(=O)/C=C\C(=O)OC, C9H12O3

Harmonic vibrations (cm^-1): 21, 43, 60, 73, 90, 128, 152, 170, 181, 231, 268, 315, 344, 410, 437, 481, 550, 606, 643, 721, 743, 790, 827, 866, 935, 937, 963, 992, 1000, 1024, 1041, 1061, 1119, 1129, 1186, 1198, 1219, 1232, 1267, 1295, 1319, 1327, 1394, 1425, 1458, 1460, 1481, 1497, 1497, 1508, 1680, 1696, 1760, 1772, 3015, 3055, 3068, 3096, 3111, 3136, 3146, 3150, 3172, 3185, 3212, 3236
Zero-point energy: 122.4 kcal/mol
Entropy at 298.15 K (vibrations below 60 cm^-1 counted as 60): 487.2 J/(mol K)
Rotational constants (GHz): 1.234, 0.540, 0.411